## Conformers, calculated (isolated molecules, atoms numbered as in the SMILES, hydrogens last, from a machine-learned potential, ±0.4 kJ/mol)

### CO[C@H]1CCN[C@@H]1[P@@](C)CC(F)(F)F

conformer,shape,relative energy (kJ/mol)
1,C1-O2-C3-C4 170°; N6-C7-P8-C9 -56°; C7-P8-C10-C11 75°; P8-C10-C11-F12 178°,0.00
2,C1-O2-C3-C4 80°; N6-C7-P8-C9 -171°; C7-P8-C10-C11 165°; P8-C10-C11-F12 -62°,4.64
3,C1-O2-C3-C4 80°; N6-C7-P8-C9 -51°; C7-P8-C10-C11 175°; P8-C10-C11-F12 -180°,5.52
4,C1-O2-C3-C4 72°; N6-C7-P8-C9 73°; C7-P8-C10-C11 117°; P8-C10-C11-F12 -60°,6.54
5,C1-O2-C3-C4 168°; N6-C7-P8-C9 -173°; C7-P8-C10-C11 170°; P8-C10-C11-F12 59°,7.23

### FC(F)(F)[C@H]1C[C@H]1/C=C/S

conformer,shape,relative energy (kJ/mol)
1,F1-C2-C5-C6 -25°; C6-C7-C8-C9 -147°; C8-C9-S10-H17 1°,0.00
2,F1-C2-C5-C6 -145°; C6-C7-C8-C9 -34°; C8-C9-S10-H17 -1°,3.46
3,F1-C2-C5-C6 -145°; C6-C7-C8-C9 -28°; C8-C9-S10-H17 156°,4.75

17
FC(F)(F)[C@H]1C[C@H]1/C=C/S conformer 1, 0.00 kJ/mol
F -1.48 1.45 -0.80
C -1.73 1.04 0.45
F -1.16 1.92 1.28
F -3.06 1.14 0.63
C -1.27 -0.35 0.72
C -1.12 -1.33 -0.41
C 0.10 -0.84 0.32
C 1.09 0.02 -0.36
C 2.39 -0.03 -0.06
S 3.69 0.90 -0.79
H -1.65 -0.72 1.66
H -1.45 -2.34 -0.24
H -1.28 -0.95 -1.40
H 0.53 -1.53 1.03
H 0.74 0.70 -1.12
H 2.76 -0.71 0.70
H 2.91 1.62 -1.61

17
FC(F)(F)[C@H]1C[C@H]1/C=C/S conformer 2, 3.46 kJ/mol
F -1.33 -2.27 -0.20
C -0.16 -1.95 0.37
F 0.71 -1.76 -0.63
F 0.25 -3.04 1.04
C -0.29 -0.78 1.28
C 0.84 0.21 1.40
C -0.45 0.62 0.75
C -0.53 0.92 -0.71
C 0.47 1.47 -1.39
S 0.49 1.89 -3.09
H -0.85 -1.03 2.17
H 1.69 0.05 0.76
H 1.06 0.59 2.38
H -1.11 1.22 1.36
H -1.47 0.69 -1.20
H 1.41 1.71 -0.91
H -0.74 1.45 -3.37

17
FC(F)(F)[C@H]1C[C@H]1/C=C/S conformer 3, 4.75 kJ/mol
F -0.90 -2.56 -0.28
C -1.02 -1.45 -1.02
F -1.62 -1.81 -2.16
F -1.86 -0.63 -0.38
C 0.31 -0.83 -1.30
C 0.45 0.66 -1.37
C 1.08 -0.08 -0.23
C 0.59 0.04 1.17
C -0.02 1.13 1.64
S -0.66 1.19 3.28
H 0.89 -1.43 -1.98
H 1.09 1.07 -2.14
H -0.44 1.23 -1.16
H 2.14 -0.24 -0.31
H 0.78 -0.80 1.82
H -0.20 1.99 1.02
H -0.62 2.52 3.40